## Calculated conformers (isolated molecules, atoms numbered as in the SMILES, hydrogens last, ±0.1 kcal/mol)

### C=CC[C@@H]1C=C([S@@](C)=O)C1

conformer: shape, relative energy (kcal/mol)
1: C1-C2-C3-C4 -116°; C2-C3-C4-C5 171°; C5-C6-S7-C8 -120°, 0.00
2: C1-C2-C3-C4 113°; C2-C3-C4-C5 45°; C5-C6-S7-C8 -120°, 0.12
3: C1-C2-C3-C4 112°; C2-C3-C4-C5 -72°; C5-C6-S7-C8 -121°, 0.24
4: C1-C2-C3-C4 -118°; C2-C3-C4-C5 -69°; C5-C6-S7-C8 -121°, 0.38
5: C1-C2-C3-C4 118°; C2-C3-C4-C5 170°; C5-C6-S7-C8 -121°, 0.41

### C=CC[C@@H]1C=C([S@](C)=O)C1

1: C1-C2-C3-C4 -114°; C2-C3-C4-C5 172°; C5-C6-S7-C8 121°, 0.00
2: C1-C2-C3-C4 113°; C2-C3-C4-C5 -71°; C5-C6-S7-C8 120°, 0.23
3: C1-C2-C3-C4 119°; C2-C3-C4-C5 171°; C5-C6-S7-C8 121°, 0.39
4: C1-C2-C3-C4 1°; C2-C3-C4-C5 172°; C5-C6-S7-C8 121°, 0.40
5: C1-C2-C3-C4 115°; C2-C3-C4-C5 49°; C5-C6-S7-C8 121°, 0.43

### C[C@@H](c1ccsc1)c1cccc2c1CC[C@@H]1CCNCOC[C@@H]21

1: C1-C2-C3-C4 -76°; C1-C2-C8-C9 -11°, 0.00
2: C1-C2-C3-C4 -175°; C1-C2-C8-C9 -87°, 0.14
3: C1-C2-C3-C4 -178°; C1-C2-C8-C9 -85°, 0.18
4: C1-C2-C3-C4 82°; C1-C2-C8-C9 -10°, 0.21
5: C1-C2-C3-C4 -23°; C1-C2-C8-C9 117°, 0.83

### C[C@@H](c1ccsc1)c1cccc2c1CC[C@@H]1CCNCOC[C@H]21

1: C1-C2-C3-C4 -178°; C1-C2-C8-C9 -86°, 0.00
2: C1-C2-C3-C4 169°; C1-C2-C8-C9 112°, 0.35
3: C1-C2-C3-C4 83°; C1-C2-C8-C9 -16°, 0.45
4: C1-C2-C3-C4 169°; C1-C2-C8-C9 111°, 0.81
5: C1-C2-C3-C4 -21°; C1-C2-C8-C9 115°, 0.98

### C[C@@H](c1ccsc1)c1cccc2c1CC[C@H]1CCNCOC[C@@H]21

1: C1-C2-C3-C4 81°; C1-C2-C8-C9 -22°, 0.00
2: C1-C2-C3-C4 175°; C1-C2-C8-C9 103°, 0.78
3: C1-C2-C3-C4 32°; C1-C2-C8-C9 -90°, 1.54
4: C1-C2-C3-C4 87°; C1-C2-C8-C9 -19°, 1.82

### C[C@@H](c1ccsc1)c1cccc2c1CC[C@H]1CCNCOC[C@H]21

1: C1-C2-C3-C4 85°; C1-C2-C8-C9 -23°, 0.00
2: C1-C2-C3-C4 82°; C1-C2-C8-C9 -24°, 0.02
3: C1-C2-C3-C4 171°; C1-C2-C8-C9 100°, 0.25
4: C1-C2-C3-C4 178°; C1-C2-C8-C9 -63°, 0.69
5: C1-C2-C3-C4 -13°; C1-C2-C8-C9 101°, 1.07